Bonds broken and formed (calculated, isolated molecules, 298.15 K, bond dissociation enthalpies in kcal/mol, ±0.5 kcal/mol)

CN(C)Cn1ccnn1 + [H][H] -> CN(C)C + c1c[nH]nn1
Broken: C-N in CN(C)Cn1ccnn1 90.6, H-H in [H][H] 104.1
Formed: C-H in CN(C)C 92.4, N-H in c1c[nH]nn1 108.4
ΔH = 194.7 - 200.8 = -6.1 kcal/mol